Computed conformers (gas phase, atoms numbered as in the SMILES, hydrogens last, ±0.4 kJ/mol)

O=C(O)C[C@H](O)Cc1ccc([N+](=O)[O-])cc1:

conformer: shape | relative energy (kJ/mol)
1: O1-C2-O3-H17 1°; O1-C2-C4-C5 14°; C2-C4-C5-O6 -61°; C4-C5-O6-H21 59°; C4-C5-C7-C8 55°; hydrogen bond O6-H···O1 2.05 Å | 0.0
2: O1-C2-O3-H17 1°; O1-C2-C4-C5 8°; C2-C4-C5-O6 -61°; C4-C5-O6-H21 62°; C4-C5-C7-C8 -64°; hydrogen bond O6-H···O1 2.09 Å | 0.6
3: O1-C2-O3-H17 1°; O1-C2-C4-C5 11°; C2-C4-C5-O6 -61°; C4-C5-O6-H21 62°; C4-C5-C7-C8 -173°; hydrogen bond O6-H···O1 2.07 Å | 0.8
4: O1-C2-O3-H17 -2°; O1-C2-C4-C5 -23°; C2-C4-C5-O6 61°; C4-C5-O6-H21 -54°; C4-C5-C7-C8 -173°; hydrogen bond O6-H···O1 2.04 Å | 6.0
5: O1-C2-O3-H17 1°; O1-C2-C4-C5 6°; C2-C4-C5-O6 -168°; C4-C5-O6-H21 178°; C4-C5-C7-C8 -178° | 6.5

O=C(O)C[C@H](O)OC(F)(F)F:

1: O1-C2-O3-H12 0°; O1-C2-C4-C5 -33°; C2-C4-C5-O6 58°; C4-C5-O6-H16 -47°; C4-C5-O7-C8 -148°; hydrogen bond O6-H···O1 1.95 Å | 0.0
2: O1-C2-O3-H12 0°; O1-C2-C4-C5 -24°; C2-C4-C5-O6 -73°; C4-C5-O6-H16 166°; C4-C5-O7-C8 -153° | 6.4
3: O1-C2-O3-H12 1°; O1-C2-C4-C5 -137°; C2-C4-C5-O6 180°; C4-C5-O6-H16 174°; C4-C5-O7-C8 -154° | 9.2

O=C(O)C[C@H](O)c1ccncc1:

1: O1-C2-O3-H13 1°; O1-C2-C4-C5 10°; C2-C4-C5-O6 -62°; C4-C5-O6-H17 62°; C4-C5-C7-C8 -74°; hydrogen bond O6-H···O1 2.08 Å | 0.0
2: O1-C2-O3-H13 -1°; O1-C2-C4-C5 -29°; C2-C4-C5-O6 62°; C4-C5-O6-H17 -51°; C4-C5-C7-C8 118°; hydrogen bond O6-H···O1 2.00 Å | 4.1
3: O1-C2-O3-H13 -1°; O1-C2-C4-C5 -32°; C2-C4-C5-O6 62°; C4-C5-O6-H17 -50°; C4-C5-C7-C8 -65°; hydrogen bond O6-H···O1 1.99 Å | 4.1
4: O1-C2-O3-H13 1°; O1-C2-C4-C5 21°; C2-C4-C5-O6 -169°; C4-C5-O6-H17 -179°; C4-C5-C7-C8 -98° | 8.7

O=C(O)CC[C@H](O)CO:

1: O1-C2-O3-H10 0°; O1-C2-C4-C5 -6°; C2-C4-C5-C6 -86°; C4-C5-C6-O7 -176°; C5-C6-O7-H16 -83°; hydrogen bond O7-H···O9 2.27 Å; hydrogen bond O9-H···O1 1.98 Å | 0.0
2: O1-C2-O3-H10 0°; O1-C2-C4-C5 1°; C2-C4-C5-C6 -179°; C4-C5-C6-O7 -59°; C5-C6-O7-H16 -169°; hydrogen bond O7-H···O9 2.23 Å | 7.2

O=C(O)CC[C@H](O)c1ccc(Cl)cc1:

1: O1-C2-O3-H15 1°; O1-C2-C4-C5 1°; C2-C4-C5-C6 -83°; C4-C5-C6-O7 55°; C5-C6-O7-H21 28°; hydrogen bond O7-H···O1 2.01 Å | 0.0
2: O1-C2-O3-H15 0°; O1-C2-C4-C5 -5°; C2-C4-C5-C6 -71°; C4-C5-C6-O7 -62°; C5-C6-O7-H21 177° | 0.6
3: O1-C2-O3-H15 1°; O1-C2-C4-C5 13°; C2-C4-C5-C6 -69°; C4-C5-C6-O7 84°; C5-C6-O7-H21 -37°; hydrogen bond O7-H···O1 1.83 Å | 1.2
4: O1-C2-O3-H15 0°; O1-C2-C4-C5 -2°; C2-C4-C5-C6 64°; C4-C5-C6-O7 172°; C5-C6-O7-H21 175° | 3.5
5: O1-C2-O3-H15 0°; O1-C2-C4-C5 26°; C2-C4-C5-C6 85°; C4-C5-C6-O7 65°; C5-C6-O7-H21 -180° | 5.3

O=C[C@H](O)CC(=O)O:

1: O1-C2-C3-O4 156°; C2-C3-O4-H11 -68°; C2-C3-C5-C6 65°; C3-C5-C6-O7 10°; C5-C6-O8-H14 -179°; hydrogen bond O4-H···O7 2.07 Å | 0.0
2: O1-C2-C3-O4 159°; C2-C3-O4-H11 174°; C2-C3-C5-C6 -177°; C3-C5-C6-O7 -9°; C5-C6-O8-H14 179°; hydrogen bond O4-H···O7 2.14 Å | 1.8
3: O1-C2-C3-O4 -1°; C2-C3-O4-H11 3°; C2-C3-C5-C6 -70°; C3-C5-C6-O7 2°; C5-C6-O8-H14 180°; hydrogen bond O4-H···O1 2.02 Å | 2.1
4: O1-C2-C3-O4 147°; C2-C3-O4-H11 -70°; C2-C3-C5-C6 56°; C3-C5-C6-O7 -157°; C5-C6-O8-H14 180° | 12.6